Calculated bond lengths and angles (isolated molecules, atoms numbered as in the SMILES, hydrogens last)

**CCO[C@H]1CCC[C@@H](OCn2nc(O)nc2N(C)C)[C@@H]1NO**

bond: length (Å)
C1-C2: 1.509
C2-O3: 1.416
O3-C4: 1.416
C4-C5: 1.524
C5-C6: 1.526
C6-C7: 1.525
C7-C8: 1.516
C8-O9: 1.425
O9-C10: 1.407
C10-N11: 1.430
N11:N12: 1.378
N12:C13: 1.308
C13-O14: 1.335
C13:N15: 1.359
N15:C16: 1.323
C16-N17: 1.382
N17-C18: 1.461
N17-C19: 1.457
C8-C20: 1.526
C20-N21: 1.465
N21-O22: 1.434
C20-C4: 1.525
C16:N11: 1.350

angle: value (degrees)
C1-C2-O3: 108.0
C2-O3-C4: 113.9
O3-C4-C5: 112.2
O3-C4-C20: 107.3
C5-C4-C20: 110.3
C4-C5-C6: 111.4
C5-C6-C7: 111.2
C6-C7-C8: 110.1
C7-C8-O9: 109.0
C7-C8-C20: 111.1
O9-C8-C20: 110.9
C8-O9-C10: 113.0
O9-C10-N11: 108.5
C10-N11-N12: 118.4

**CCO[C@H]1CCC[C@@H](Oc2ccc(Cl)cc2)CC1**

bond: length (Å)
C1-C2: 1.509
C2-O3: 1.414
O3-C4: 1.421
C4-C5: 1.518
C5-C6: 1.527
C6-C7: 1.529
C7-C8: 1.520
C8-O9: 1.433
O9-C10: 1.358
C10:C11: 1.398
C11:C12: 1.384
C12:C13: 1.391
C13-Cl14: 1.733
C13:C15: 1.383
C15:C16: 1.394
C8-C17: 1.528
C17-C18: 1.528
C18-C4: 1.527
C16:C10: 1.393

angle: value (degrees)
C1-C2-O3: 108.1
C2-O3-C4: 113.7
O3-C4-C5: 105.8
O3-C4-C18: 110.7
C5-C4-C18: 114.7
C4-C5-C6: 115.9
C5-C6-C7: 113.6
C6-C7-C8: 114.5
C7-C8-O9: 104.6
C7-C8-C17: 115.2
O9-C8-C17: 110.7
C8-O9-C10: 119.0
O9-C10-C11: 115.2
O9-C10-C16: 125.3

**CCO[C@H]1CCC[C@H](S(C)(=O)=O)O[C@H]1F**

bond: length (Å)
C1-C2: 1.508
C2-O3: 1.418
O3-C4: 1.410
C4-C5: 1.535
C5-C6: 1.530
C6-C7: 1.527
C7-C8: 1.515
C8-S9: 1.800
S9-C10: 1.763
S9=O11: 1.436
S9=O12: 1.433
C8-O13: 1.420
O13-C14: 1.380
C14-F15: 1.379
C14-C4: 1.530

angle: value (degrees)
C1-C2-O3: 107.9
C2-O3-C4: 113.1
O3-C4-C5: 112.8
O3-C4-C14: 108.9
C5-C4-C14: 111.2
C4-C5-C6: 113.8
C5-C6-C7: 115.7
C6-C7-C8: 112.3
C7-C8-S9: 109.6
C7-C8-O13: 110.3
S9-C8-O13: 106.6
C8-S9-C10: 102.9
C8-S9-O11: 106.1
C8-S9-O12: 108.9

**CCO[C@H]1CCC[C@H](S(C)(=O)=O)O[C@@H]1F**

bond: length (Å)
C1-C2: 1.508
C2-O3: 1.419
O3-C4: 1.415
C4-C5: 1.533
C5-C6: 1.530
C6-C7: 1.528
C7-C8: 1.515
C8-S9: 1.802
S9-C10: 1.764
S9=O11: 1.432
S9=O12: 1.435
C8-O13: 1.413
O13-C14: 1.397
C14-F15: 1.365
C14-C4: 1.528

angle: value (degrees)
C1-C2-O3: 107.9
C2-O3-C4: 113.4
O3-C4-C5: 113.4
O3-C4-C14: 106.1
C5-C4-C14: 113.1
C4-C5-C6: 114.4
C5-C6-C7: 115.6
C6-C7-C8: 111.5
C7-C8-S9: 114.3
C7-C8-O13: 110.1
S9-C8-O13: 106.2
C8-S9-C10: 103.8
C8-S9-O11: 107.2
C8-S9-O12: 107.2

**CCO[C@H]1CCC[C@H](S)[C@@H](C)C1**

bond: length (Å)
C1-C2: 1.509
C2-O3: 1.413
O3-C4: 1.422
C4-C5: 1.517
C5-C6: 1.526
C6-C7: 1.529
C7-C8: 1.531
C8-S9: 1.827
C8-C10: 1.538
C10-C11: 1.525
C10-C12: 1.534
C12-C4: 1.527

angle: value (degrees)
C1-C2-O3: 108.3
C2-O3-C4: 113.6
O3-C4-C5: 105.9
O3-C4-C12: 110.5
C5-C4-C12: 114.9
C4-C5-C6: 115.6
C5-C6-C7: 113.3
C6-C7-C8: 115.3
C7-C8-S9: 111.5
C7-C8-C10: 115.8
S9-C8-C10: 110.8
C8-C10-C11: 109.9
C8-C10-C12: 113.4
C11-C10-C12: 110.5

**CCO[C@H]1CCC[C@@H](S)[C@@H](C)C1**

bond: length (Å)
C1-C2: 1.510
C2-O3: 1.414
O3-C4: 1.424
C4-C5: 1.520
C5-C6: 1.528
C6-C7: 1.526
C7-C8: 1.528
C8-S9: 1.828
C8-C10: 1.541
C10-C11: 1.525
C10-C12: 1.532
C12-C4: 1.533

angle: value (degrees)
C1-C2-O3: 107.9
C2-O3-C4: 113.9
O3-C4-C5: 106.0
O3-C4-C12: 110.5
C5-C4-C12: 115.6
C4-C5-C6: 115.4
C5-C6-C7: 113.1
C6-C7-C8: 116.5
C7-C8-S9: 111.8
C7-C8-C10: 114.9
S9-C8-C10: 113.7
C8-C10-C11: 110.4
C8-C10-C12: 113.6
C11-C10-C12: 110.1